# Geometry and vibrations (computed, gas phase, Å, at the energy minimum)

## CC(C)[C@H](F)CBr, C5H10BrF

17
CC(C)[C@H](F)CBr
H -1.7411 -1.4243 -0.4939
H 1.5738 1.3574 1.4216
C 0.3630 -0.0318 -1.5185
H 0.8900 0.6663 -2.1671
C 0.2673 0.5408 -0.1097
C 1.6412 0.9409 0.4162
C -1.7512 -0.9520 0.4819
H -0.3700 1.4276 -0.1311
H -0.4385 0.0362 1.8560
C -0.3869 -0.4223 0.8666
H 0.9155 -0.9711 -1.5164
H 2.3037 0.0771 0.4513
H -0.6186 -0.2068 -1.9573
Br -3.0514 0.4838 0.4077
F 0.4171 -1.5610 0.9938
H 2.0937 1.6908 -0.2308
H -2.1075 -1.6515 1.2297

Harmonic vibrations (cm^-1): 48, 103, 166, 215, 231, 262, 296, 328, 380, 488, 604, 710, 762, 904, 934, 960, 980, 1006, 1100, 1125, 1141, 1207, 1220, 1252, 1341, 1355, 1386, 1407, 1415, 1429, 1487, 1499, 1504, 1517, 1524, 3039, 3042, 3053, 3064, 3113, 3115, 3118, 3121, 3126, 3185
Zero-point energy: 90.4 kcal/mol
Entropy at 298.15 K (vibrations below 60 cm^-1 counted as 60): 389.3 J/(mol K)
Rotational constants (GHz): 2.978, 0.857, 0.782

## O=[N+]([O-])c1ncon1, C2HN3O3

9
O=[N+]([O-])c1ncon1
N -0.5465 -1.5681 -0.5934
O -0.5779 -1.8079 -1.7869
N 0.2764 0.6245 -1.1130
H 0.6863 2.0825 1.6949
C -0.0803 -0.2400 -0.2084
O -0.8596 -2.3133 0.3159
O 0.6419 1.7151 -0.3365
N 0.0061 0.1524 1.0900
C 0.4538 1.3547 0.9374

Harmonic vibrations (cm^-1): 22, 224, 242, 439, 532, 625, 646, 794, 839, 914, 949, 975, 1012, 1131, 1287, 1338, 1414, 1495, 1587, 1629, 3285
Zero-point energy: 30.6 kcal/mol
Entropy at 298.15 K (vibrations below 60 cm^-1 counted as 60): 330.8 J/(mol K)
Rotational constants (GHz): 5.743, 1.767, 1.351

## CC(=O)c1cc(CN)ccc1Cl, C9H10ClNO

22
CC(=O)c1cc(CN)ccc1Cl
C -1.5953 1.6072 1.1161
C 1.9324 -1.8460 0.6042
C 0.9555 -0.9047 -0.0513
H 1.4565 -1.4952 -2.0493
C -3.0355 1.9490 0.8376
H -3.5379 2.0654 1.7937
O -1.0781 1.9351 2.1644
C 0.8238 -0.8655 -1.4404
N 3.1921 -1.8883 -0.1341
H 0.2513 -0.0564 1.7910
H 3.7993 -2.5978 0.2522
H -0.1826 0.0404 -3.1092
H 3.6758 -1.0040 -0.0453
C -0.8990 0.8030 -1.2464
C -0.0901 -0.0113 -2.0345
C -0.7947 0.7854 0.1438
H 2.0397 -1.5580 1.6547
H -3.0885 2.8917 0.2963
H -3.5260 1.1914 0.2318
H 1.5145 -2.8545 0.5933
Cl -1.9698 1.8830 -2.0821
C 0.1564 -0.0700 0.7133

Harmonic vibrations (cm^-1): 36, 49, 90, 138, 174, 182, 211, 240, 300, 314, 341, 359, 420, 466, 524, 547, 593, 632, 674, 708, 737, 840, 857, 874, 929, 991, 997, 1005, 1043, 1060, 1079, 1128, 1157, 1180, 1222, 1262, 1288, 1319, 1335, 1395, 1411, 1448, 1473, 1486, 1507, 1516, 1614, 1647, 1661, 1738, 3005, 3060, 3060, 3141, 3161, 3190, 3200, 3214, 3505, 3594
Zero-point energy: 109.1 kcal/mol
Entropy at 298.15 K (vibrations below 60 cm^-1 counted as 60): 452.4 J/(mol K)
Rotational constants (GHz): 1.316, 0.534, 0.394

## CS[C@]1(O)SCS[C@@H]1S(N)(=O)=O, C4H9NO3S4

21
CS[C@]1(O)SCS[C@@H]1S(N)(=O)=O
H 1.7691 -1.0644 -2.5470
O 0.3698 1.2366 1.8698
H -2.2984 -1.5186 2.8289
H -0.0090 1.8562 -2.4471
C -1.3918 -1.1307 2.3699
H -0.1311 1.9281 2.3143
H 0.8220 3.2394 -1.6657
C 0.4097 2.2436 -1.5234
O -0.8459 -0.4720 -2.1659
H 1.2635 -0.5389 0.6219
S -1.9416 0.0814 1.1553
H 1.8003 -2.4131 -1.5170
C 0.6570 0.0315 -0.0827
H -0.8629 -1.9430 1.8792
C -0.3591 0.8646 0.7268
H -0.7765 -0.6582 3.1295
S -0.8874 2.3056 -0.2622
N 1.2399 -1.7664 -2.0511
S 1.7454 1.1885 -0.9311
O -0.5312 -2.2858 -0.4699
S -0.0416 -1.1845 -1.2324

Harmonic vibrations (cm^-1): 68, 80, 132, 136, 153, 161, 178, 205, 242, 247, 268, 284, 301, 334, 355, 396, 434, 462, 471, 504, 548, 624, 652, 716, 732, 758, 784, 816, 871, 880, 892, 980, 989, 1018, 1040, 1082, 1113, 1178, 1202, 1231, 1246, 1339, 1350, 1421, 1463, 1472, 1499, 1593, 3057, 3084, 3091, 3152, 3154, 3164, 3540, 3662, 3801
Zero-point energy: 92.4 kcal/mol
Entropy at 298.15 K (vibrations below 60 cm^-1 counted as 60): 484.5 J/(mol K)
Rotational constants (GHz): 0.720, 0.659, 0.454

## CC(C)C=O, C4H8O

13
CC(C)C=O
H 0.7080 1.2131 -1.6828
C 0.5219 -1.3110 -0.6042
C -0.5882 -0.1306 1.2576
H -0.0521 2.0798 -0.3390
H 1.3818 0.2232 0.5140
H -1.5883 -0.3608 0.8895
H -0.2838 -0.9270 1.9365
H -0.9810 0.9236 -1.2998
C 0.3904 0.0185 0.0930
C -0.0034 1.1273 -0.8647
O 0.3638 -1.4909 -1.7869
H -0.6433 0.7953 1.8270
H 0.7741 -2.1603 0.0597

Harmonic vibrations (cm^-1): 96, 206, 233, 272, 341, 395, 640, 811, 914, 934, 952, 985, 1136, 1170, 1212, 1318, 1368, 1408, 1412, 1434, 1492, 1497, 1512, 1517, 1781, 2904, 3009, 3037, 3048, 3112, 3122, 3125, 3135
Zero-point energy: 70.8 kcal/mol
Entropy at 298.15 K (vibrations below 60 cm^-1 counted as 60): 322.1 J/(mol K)
Rotational constants (GHz): 7.581, 4.141, 3.007